# Computed isomers (isolated molecules, 298.15 K, ±0.011 eV)

## C5H10O2S

isomer: relative enthalpy (eV)
- C=C[C@H](OC)[S@](C)=O: 0.034
- C=C[C@H](OC)[S@@](C)=O: 0.000

## C5H9NO5

- CC(=O)[C@H](O)[C@H](O)C[N+](=O)[O-]: 0.009
- CC(=O)[C@H](O)[C@@H](O)C[N+](=O)[O-]: 0.000

## C9H11BN6O2

- Cc1cccc(/N=C(/N)c2nnn[nH]2)c1B(O)O: 0.082
- Cc1cccc(/N=C(\N)c2nnn[nH]2)c1B(O)O: 0.000

## C14H20N2O2S

- CC(=O)N1CCC[C@](CO)(Sc2cccnc2)[C@@H]1C: 0.047
- CC(=O)N1CCC[C@](CO)(Sc2cccnc2)[C@H]1C: 0.000